**Bond lengths and angles (calculated, gas phase, atoms numbered as in the SMILES, hydrogens last)**

CP(C)CC(=O)/N=C\S:

bond: length (Å)
C1-P2: 1.835
P2-C3: 1.833
P2-C4: 1.868
C4-C5: 1.492
C5=O6: 1.217
C5-N7: 1.407
N7=C8: 1.274
C8-S9: 1.751
C1-H10: 1.089
C1-H11: 1.090
C1-H12: 1.090
C3-H13: 1.090
C3-H14: 1.089
C3-H15: 1.089
C4-H16: 1.089
C4-H17: 1.089
C8-H18: 1.086
S9-H19: 1.340

angle: value (degrees)
C1-P2-C3: 99.5
C1-P2-C4: 101.7
C3-P2-C4: 100.6
P2-C4-C5: 113.9
C4-C5-O6: 123.4
C4-C5-N7: 113.4
O6-C5-N7: 123.0
C5-N7-C8: 121.8
N7-C8-S9: 130.9

CP(C)CC(=O)/N=C\[S@](C)=O:

bond: length (Å)
C1-P2: 1.833
P2-C3: 1.836
P2-C4: 1.864
C4-C5: 1.492
C5=O6: 1.210
C5-N7: 1.424
N7=C8: 1.257
C8-S9: 1.823
S9-C10: 1.804
S9=O11: 1.479
C1-H12: 1.089
C1-H13: 1.090
C1-H14: 1.089
C3-H15: 1.089
C3-H16: 1.090
C3-H17: 1.090
C4-H18: 1.089
C4-H19: 1.089
C8-H20: 1.088
C10-H21: 1.089
C10-H22: 1.088
C10-H23: 1.087

angle: value (degrees)
C1-P2-C3: 99.3
C1-P2-C4: 100.5
C3-P2-C4: 101.6
P2-C4-C5: 114.5
C4-C5-O6: 125.4
C4-C5-N7: 114.8
O6-C5-N7: 118.9
C5-N7-C8: 124.0
N7-C8-S9: 123.1
C8-S9-C10: 94.2
C8-S9-O11: 105.6
C10-S9-O11: 107.5